Computed bond dissociation enthalpies (gas phase, 298.15 K, from a machine-learned potential, ±0.5 kcal/mol):

CS(=O)(=O)c1ccnc2ncccc12

| bond | radicals formed | bond dissociation enthalpy (kcal/mol) |
| --- | --- | --- |
| C-H | CS(=O)(=O)c1[c]cnc2ncccc12 + [H] (hydrogen atom) | 114.9 |
| C-H | CS(=O)(=O)c1ccnc2nc[c]cc12 + [H] (hydrogen atom) | 113.8 |
| C-H | CS(=O)(=O)c1ccnc2ncc[c]c12 + [H] (hydrogen atom) | 112.2 |
| C-H | CS(=O)(=O)c1c[c]nc2ncccc12 + [H] (hydrogen atom) | 106.3 |
| C-H | CS(=O)(=O)c1ccnc2n[c]ccc12 + [H] (hydrogen atom) | 106.2 |
| C-H | [CH2]S(=O)(=O)c1ccnc2ncccc12 + [H] (hydrogen atom) | 104.6 |
| C-S | C[S](=O)=O + [c]1ccnc2ncccc12 | 79.1 |
| C-S | [CH3] (methyl radical) + O=[S](=O)c1ccnc2ncccc12 | 72.6 |

CSC1CC(C(C)=O)CO1

| bond | radicals formed | bond dissociation enthalpy (kcal/mol) |
| --- | --- | --- |
| C-H | CSC1[CH]C(C(C)=O)CO1 + [H] (hydrogen atom) | 98.1 |
| C-H | [CH2]C(=O)C1COC(SC)C1 + [H] (hydrogen atom) | 96.1 |
| C-H | [CH2]SC1CC(C(C)=O)CO1 + [H] (hydrogen atom) | 94.7 |
| C-H | CSC1CC(C(C)=O)[CH]O1 + [H] (hydrogen atom) | 94.0 |
| C-H | CS[C]1CC(C(C)=O)CO1 + [H] (hydrogen atom) | 92.2 |
| C-H | CSC1C[C](C(C)=O)CO1 + [H] (hydrogen atom) | 88.6 |
| C-C | CSC1CC([C]=O)CO1 + [CH3] (methyl radical) | 84.6 |
| C-C | CSC1C[CH]CO1 + C[C]=O (acetyl radical) | 81.1 |
| C-S | [CH3] (methyl radical) + CC(=O)C1COC([S])C1 | 75.6 |
| C-S | C[S] + CC(=O)C1C[CH]OC1 | 70.9 |

CN=CN(C)C

| bond | radicals formed | bond dissociation enthalpy (kcal/mol) |
| --- | --- | --- |
| C-H | CN=[C]N(C)C + [H] (hydrogen atom) | 99.1 |
| C-H | [CH2]N(C)C=NC + [H] (hydrogen atom) | 91.4 |
| C-N | [CH]=NC + C[N]C | 90.2 |
| C-H | [CH2]N=CN(C)C + [H] (hydrogen atom) | 88.4 |
| C-N | [CH3] (methyl radical) + CN(C)C=[N] | 79.1 |
| C-N | C[N]C=NC + [CH3] (methyl radical) | 78.6 |